Conformers (computed, gas phase, atoms numbered as in the SMILES, hydrogens last, from a machine-learned potential, ±0.1 kcal/mol):

CCOc1nc(OCN)ns1:

| conformer | shape | relative energy (kcal/mol) |
| --- | --- | --- |
| 1 | C1-C2-O3-C4 80°; C2-O3-C4-N5 3°; N5-C6-O7-C8 -179°; C6-O7-C8-N9 -72°; O7-C8-N9-H19 -58° | 0.00 |
| 2 | C1-C2-O3-C4 -80°; C2-O3-C4-N5 -2°; N5-C6-O7-C8 -179°; C6-O7-C8-N9 180°; O7-C8-N9-H19 61° | 1.38 |
| 3 | C1-C2-O3-C4 177°; C2-O3-C4-N5 1°; N5-C6-O7-C8 0°; C6-O7-C8-N9 73°; O7-C8-N9-H19 -65° | 2.08 |
| 4 | C1-C2-O3-C4 79°; C2-O3-C4-N5 3°; N5-C6-O7-C8 0°; C6-O7-C8-N9 73°; O7-C8-N9-H19 57° | 2.42 |
| 5 | C1-C2-O3-C4 179°; C2-O3-C4-N5 0°; N5-C6-O7-C8 0°; C6-O7-C8-N9 180°; O7-C8-N9-H19 60° | 3.40 |

N#Cc1oc(F)cc1CN:

| conformer | shape | relative energy (kcal/mol) |
| --- | --- | --- |
| 1 | C7-C8-C9-N10 68°; C8-C9-N10-H14 -60° | 0.00 |
| 2 | C7-C8-C9-N10 65°; C8-C9-N10-H14 -64° | 1.17 |

C=C[C@@H](O)OC(F)(F)F:

| conformer | shape | relative energy (kcal/mol) |
| --- | --- | --- |
| 1 | C1-C2-C3-O4 8°; C2-C3-O4-H14 -171°; C2-C3-O5-C6 149°; C3-O5-C6-F7 -68° | 0.00 |
| 2 | C1-C2-C3-O4 -126°; C2-C3-O4-H14 49°; C2-C3-O5-C6 146°; C3-O5-C6-F7 177° | 0.25 |
| 3 | C1-C2-C3-O4 125°; C2-C3-O4-H14 -175°; C2-C3-O5-C6 151°; C3-O5-C6-F7 -68° | 0.33 |

FC(F)Cc1ncns1:

| conformer | shape | relative energy (kcal/mol) |
| --- | --- | --- |
| 1 | F1-C2-C4-C5 -177°; C2-C4-C5-N6 63° | 0.00 |
| 2 | F1-C2-C4-C5 61°; C2-C4-C5-N6 134° | 1.06 |
| 3 | F1-C2-C4-C5 -63°; C2-C4-C5-N6 101° | 1.62 |